Conformers (computed, gas phase, atoms numbered as in the SMILES, hydrogens last, machine-learned potential, ±0.1 kcal/mol)

C[Si](C)(C)N1CN[C@@H]2CCCC[C@@H]2C1

| conformer | shape | ΔE (kcal/mol) |
| --- | --- | --- |
| 1 | C1-Si2-N5-C6 -65°; Si2 on N5 axial; C9 on C8 axial; C12 on C13 equatorial; N7 on C8 equatorial; C14 on C13 axial | 0.00 |
| 2 | C1-Si2-N5-C6 -150° | 3.34 |
| 3 | C1-Si2-N5-C6 -172° | 6.05 |
| 4 | C1-Si2-N5-C6 144° | 6.18 |
| 5 | C1-Si2-N5-C6 -156° | 6.51 |

C=C(C)c1cccc(OC)c1

| conformer | shape | ΔE (kcal/mol) |
| --- | --- | --- |
| 1 | C1-C2-C4-C5 152°; C7-C8-O9-C10 180° | 0.00 |
| 2 | C1-C2-C4-C5 -26°; C7-C8-O9-C10 1° | 0.05 |
| 3 | C1-C2-C4-C5 31°; C7-C8-O9-C10 179° | 0.20 |